Computed conformers of C[Si](C)(C)[C@@H]1[C@H]2CCC[C@H]21 (gas phase, atoms numbered as in the SMILES, hydrogens last, machine-learned potential, ±0.4 kJ/mol)

conformer: shape; relative energy (kJ/mol)
- 1: C1-Si2-C5-C6 -85°; 0.0
- 2: C1-Si2-C5-C6 -85°; 15.5